# Isomers of C15H15NO3 (calculated, isolated molecules, 298.15 K, from a machine-learned potential, ±0.013 eV)

isomer                                         enthalpy above the lowest of these (eV)
NC(=O)[C@H]1CO[C@H](C#C[C@@H]2Cc3ccccc32)OC1   0.072
NC(=O)[C@H]1CO[C@@H](C#C[C@@H]2Cc3ccccc32)OC1  0.000